Geometry, calculated (gas phase, Å, at the energy minimum)

**CS(=O)(=O)COC(=O)/C=C\[N+](=O)[O-], C5H7NO6S**

Rotational constants (GHz): 1.350, 0.445, 0.389

20
CS(=O)(=O)COC(=O)/C=C\[N+](=O)[O-] C5H7NO6S
O 1.145 1.628 -3.148
S 0.739 0.625 -2.208
C -0.671 0.630 0.980
O -1.148 0.611 -0.276
O -0.402 -3.449 1.971
O 0.186 -0.616 -2.652
N -0.409 -2.283 1.611
H 2.417 1.230 -0.677
C -0.494 1.463 -1.205
C -1.448 -1.444 2.186
C -1.560 -0.158 1.884
C 2.081 0.296 -1.118
H 1.768 -0.416 -0.362
H -1.239 1.786 -1.927
H -0.024 2.310 -0.713
H -2.354 0.405 2.356
H 2.856 -0.133 -1.750
H -2.084 -1.984 2.866
O 0.265 1.276 1.359
O 0.377 -1.775 0.824

**CS(=O)(=O)COC(=O)/C=C/c1ccco1, C9H10O5S**

Rotational constants (GHz): 1.819, 0.183, 0.178

25
CS(=O)(=O)COC(=O)/C=C/c1ccco1 C9H10O5S
H -0.592 -3.855 -0.291
O -3.351 -4.054 -0.868
H -0.690 1.475 -0.213
C 1.821 2.224 0.638
C -0.732 -0.568 0.580
C -0.122 0.743 0.341
H 1.746 5.154 -0.584
H -2.355 -2.364 1.087
O -0.235 -1.497 1.167
O 1.214 3.232 -0.052
C 1.113 0.990 0.808
O -1.975 -0.615 0.029
S -2.549 -2.917 -1.212
H 1.628 0.211 1.356
C -2.684 -1.822 0.205
C 3.060 2.624 1.051
O -2.821 -2.162 -2.396
H -0.235 -2.541 -1.456
C -0.855 -3.406 -1.244
H -3.745 -1.585 0.254
H 4.080 4.602 0.722
H 3.756 2.029 1.615
C 3.228 3.961 0.587
H -0.785 -4.131 -2.052
C 2.082 4.272 -0.071

**CS(=O)(=O)COC(=O)/C=C/c1cccs1, C9H10O4S2**

Rotational constants (GHz): 1.593, 0.162, 0.157

25
CS(=O)(=O)COC(=O)/C=C/c1cccs1 C9H10O4S2
C 2.828 -0.144 -0.606
H 3.555 1.295 -2.040
C 4.929 -0.380 -1.583
O -3.898 -1.711 0.960
C -2.686 0.411 1.920
H -2.742 -0.192 -1.064
C -0.651 0.560 0.754
H 0.794 -1.045 1.084
C 1.532 0.406 -0.296
S 3.436 -1.590 0.108
O -1.426 -0.148 1.619
H 1.274 1.333 -0.797
H -4.507 -0.104 -1.313
S -4.008 -0.286 0.924
C -3.669 0.255 -0.720
C 4.899 -1.480 -0.771
H -3.614 1.339 -0.737
C 0.629 -0.123 0.546
O -5.195 0.369 1.389
C 3.742 0.386 -1.487
H -2.695 1.490 1.791
H -2.946 0.128 2.937
O -1.007 1.595 0.245
H 5.764 -0.133 -2.219
H 5.659 -2.231 -0.643

**C[S@@](=O)/C=C/C(=O)OCC(F)F, C6H8F2O3S**

Rotational constants (GHz): 2.217, 0.266, 0.263

20
C[S@@](=O)/C=C/C(=O)OCC(F)F C6H8F2O3S
H 1.348 -2.496 4.141
C -0.582 -0.943 1.516
H 0.523 0.161 -3.148
O -0.431 1.571 -0.998
F 1.550 1.856 -2.986
C -0.716 1.794 -2.377
H -0.962 -1.823 1.010
O 0.337 0.216 3.684
C 1.023 -2.280 3.127
H -1.663 1.336 -2.652
O -1.127 -0.556 -1.249
H -0.045 1.088 1.431
C -0.408 0.221 0.895
F 0.053 1.506 -4.543
C 0.378 1.233 -3.255
H 1.836 -1.852 2.545
H 0.629 -3.180 2.658
S -0.288 -1.053 3.259
C -0.704 0.331 -0.549
H -0.752 2.871 -2.508

**C[S@@](=O)/C=C\C(=O)OCC(F)F, C6H8F2O3S**

Rotational constants (GHz): 1.901, 0.322, 0.316

20
C[S@@](=O)/C=C\C(=O)OCC(F)F C6H8F2O3S
C 1.499 -0.790 2.703
H 2.284 -1.512 2.914
O 0.722 -0.143 -0.297
H 0.078 -0.834 -2.758
S 0.114 -1.749 2.060
H -0.327 2.198 -2.919
C -0.316 0.471 -0.219
H 1.059 1.414 -2.102
F 0.630 0.257 -4.335
C 0.011 1.322 -2.375
F -1.449 0.038 -3.687
O -0.394 -2.566 3.183
H 1.821 -0.079 1.948
C -1.203 0.482 0.956
C -1.034 -0.374 1.967
C -0.169 0.104 -3.250
H -2.004 1.206 0.968
H -1.696 -0.383 2.826
O -0.806 1.239 -1.208
H 1.181 -0.301 3.621

**C[S@@](=O)/C=C\C(=O)OCC=O, C6H8O4S**

Rotational constants (GHz): 2.371, 0.479, 0.444

19
C[S@@](=O)/C=C\C(=O)OCC=O C6H8O4S
O -0.163 -2.537 3.217
C 0.796 1.865 -2.442
C -1.274 -1.018 1.441
H -2.492 -0.066 0.012
O -0.927 0.256 -1.883
H 0.369 0.194 3.314
H -0.454 0.765 -3.775
C -0.436 -0.227 -0.724
H 1.958 -0.568 3.035
H 0.793 -0.200 -2.957
C 1.021 -0.266 2.575
O 0.567 2.489 -1.441
C -1.506 -0.427 0.266
H 1.570 2.183 -3.161
C 0.064 0.602 -2.831
H -2.064 -1.172 2.168
O 0.733 -0.467 -0.543
S 0.242 -1.790 2.005
H 1.202 0.385 1.725